**Computed geometry (gas phase, Å, at the energy minimum)**

47
C14H23N3O6S
H -3.7667 3.8785 -3.7409
O 0.3710 -3.2038 -0.9564
H -2.3300 4.6729 -3.0491
H -4.5237 -2.2771 -0.6672
N -1.6886 -0.2235 -1.6313
H 0.2813 1.9456 -3.0053
H -2.7254 1.2987 -3.2309
C -2.7805 4.2822 -3.9579
C 2.1607 -1.8865 0.0345
H 2.7542 0.7460 3.7936
C 0.8246 -1.8808 -0.6953
C 2.6823 2.8586 3.3843
C 2.7367 1.4204 2.9335
H -0.7438 0.0749 1.7610
C 0.0137 -0.0815 0.9942
O 1.5600 1.1856 2.1580
C -0.6619 1.4551 -2.8123
S -1.7274 3.0154 -4.6965
O -0.4843 0.4709 -1.8846
H 2.1521 -2.6735 0.7857
H -4.1337 -0.5587 -0.9742
H 1.7848 3.0358 3.9726
H 0.8879 -1.3658 -1.6482
C 1.3756 -0.1006 1.6588
N 1.3212 -1.0332 2.9032
H 3.5530 3.0894 3.9957
H 0.4899 -4.3354 0.7738
H 3.6285 1.2354 2.3325
H 2.6731 3.5262 2.5252
H 2.5490 0.2417 -0.0345
N -0.4772 -2.4894 1.0644
H -1.4038 -2.5173 1.4651
C -0.3082 -1.3373 0.1884
H -3.6134 -1.7972 -2.1311
O -2.6024 -1.7977 -0.3212
C -1.7909 1.7983 -3.4352
H -1.1109 -4.2324 -0.0112
H 3.4220 -0.6239 1.2303
O 0.4028 -0.8488 3.6793
H 0.0176 0.7869 0.3395
C -0.2077 -3.6790 0.2491
H 2.9474 -2.1287 -0.6796
C -1.5415 -1.0601 -0.6721
O 2.2357 -1.8243 3.0723
C 2.4710 -0.5556 0.7094
H -2.8775 5.0812 -4.6894
C -3.7965 -1.5875 -1.0799
SMILES: CCO[C@]1([N+](=O)[O-])CC[C@H]2OCN[C@@]2(/C(=N\O/C=C/SC)OC)C1